Computed bonds broken and formed (gas phase, 298.15 K, bond dissociation enthalpies in kcal/mol, machine-learned potential, ±0.5 kcal/mol)

C#CC1CC(=O)N(Br)C1 + Cl (hydrogen chloride) → C#CC1(Cl)CC(=O)N(Br)C1 + [H][H] (hydrogen); broken C-H in C#CC1CC(=O)N(Br)C1 87.1, Cl-H in Cl (hydrogen chloride) 103.0; formed C-Cl in C#CC1(Cl)CC(=O)N(Br)C1 68.1, H-H in [H][H] (hydrogen) 104.1; ΔH 190.1 - 172.2 = 17.9 kcal/mol

C#CC1CC(=O)N(C#C)C1 + BrBr (bromine) → C#CBr (bromoacetylene) + C#CC1CC(=O)N(Br)C1; broken C-N in C#CC1CC(=O)N(C#C)C1 123.2, Br-Br in BrBr (bromine) 46.0; formed C-Br in C#CBr (bromoacetylene) 95.3, N-Br in C#CC1CC(=O)N(Br)C1 54.3; ΔH 169.2 - 149.6 = 19.6 kcal/mol